**Electron affinities of radicals, computed (isolated molecules, 298.15 K, machine-learned potential, ±0.5 kcal/mol)**

| radical | anion | electron affinity (kcal/mol) |
| --- | --- | --- |
| CC(=O)CS[CH]C#N | CC(=O)CS[CH-]C#N | 50.3 |
| CC(=O)[CH]SCC#N | CC(=O)[CH-]SCC#N | 56.0 |
| [CH2]C(=O)CSCC#N | [CH2-]C(=O)CSCC#N | 58.5 |